Conformers, computed (gas phase, atoms numbered as in the SMILES, hydrogens last, machine-learned potential, ±0.1 kcal/mol):

CC[C@H]1C[C@H](C)C[C@@H]2[C@@H]1[C@H](C)CC[C@@H]2C(F)(F)F

conformer: shape | ΔE (kcal/mol)
- 1: C1-C2-C3-C4 59°; C13-C14-C15-F16 166° | 0.00
- 2: C1-C2-C3-C4 167°; C13-C14-C15-F16 51° | 0.25
- 3: C1-C2-C3-C4 -63°; C13-C14-C15-F16 47° | 2.16
- 4: C1-C2-C3-C4 58°; C13-C14-C15-F16 47° | 2.40

CC[C@H]1C[C@@H](C)C[C@H]2[C@@H]1[C@H](C)CC[C@H]2C(F)(F)F

- 1: C1-C2-C3-C4 155°; C13-C14-C15-F16 52°; C2 on C3 axial; C6 on C5 axial; C14 on C8 equatorial; C10 on C9 axial; C7 on C8 axial; C3 on C9 equatorial; C11 on C10 equatorial; C15 on C14 equatorial | 0.00
- 2: C1-C2-C3-C4 55°; C13-C14-C15-F16 52°; C2 on C3 axial; C6 on C5 axial; C14 on C8 equatorial; C10 on C9 axial; C7 on C8 axial; C3 on C9 equatorial; C11 on C10 equatorial; C15 on C14 equatorial | 0.09
- 3: C1-C2-C3-C4 165°; C13-C14-C15-F16 54° | 0.44
- 4: C1-C2-C3-C4 56°; C13-C14-C15-F16 -66° | 0.44
- 5: C1-C2-C3-C4 -70°; C13-C14-C15-F16 -51°; C2 on C3 equatorial; C6 on C5 equatorial; C14 on C8 axial; C10 on C9 equatorial; C7 on C8 equatorial; C3 on C9 axial; C11 on C10 axial; C15 on C14 axial | 4.51

NCCCc1ccc(Cl)cc1

- 1: H12-N1-C2-C3 -176°; N1-C2-C3-C4 60°; C2-C3-C4-C5 61°; C3-C4-C5-C6 80° | 0.00
- 2: H12-N1-C2-C3 -70°; N1-C2-C3-C4 -65°; C2-C3-C4-C5 178°; C3-C4-C5-C6 -86° | 0.80
- 3: H12-N1-C2-C3 -168°; N1-C2-C3-C4 -61°; C2-C3-C4-C5 -59°; C3-C4-C5-C6 111° | 0.92
- 4: H12-N1-C2-C3 -68°; N1-C2-C3-C4 -180°; C2-C3-C4-C5 63°; C3-C4-C5-C6 -109° | 1.03
- 5: H12-N1-C2-C3 -178°; N1-C2-C3-C4 178°; C2-C3-C4-C5 63°; C3-C4-C5-C6 -107° | 1.11

OCC[C@H](O)Cc1nccnn1

- 1: H13-O1-C2-C3 -48°; O1-C2-C3-C4 70°; C2-C3-C4-O5 -57°; C3-C4-O5-H19 -84°; C3-C4-C6-C7 58°; hydrogen bond O1-H···O5 1.99 Å; hydrogen bond O5-H···N12 1.99 Å | 0.00
- 2: H13-O1-C2-C3 45°; O1-C2-C3-C4 -71°; C2-C3-C4-O5 56°; C3-C4-O5-H19 178°; C3-C4-C6-C7 -173°; hydrogen bond O1-H···O5 1.95 Å; hydrogen bond O5-H···N12 2.01 Å | 0.01
- 3: H13-O1-C2-C3 43°; O1-C2-C3-C4 -70°; C2-C3-C4-O5 58°; C3-C4-O5-H19 -169°; C3-C4-C6-C7 -170°; hydrogen bond O1-H···O5 1.96 Å; hydrogen bond O5-H···N8 2.00 Å | 0.75
- 4: H13-O1-C2-C3 170°; O1-C2-C3-C4 -65°; C2-C3-C4-O5 -61°; C3-C4-O5-H19 -176°; C3-C4-C6-C7 -171°; hydrogen bond O5-H···N8 2.06 Å | 1.75
- 5: H13-O1-C2-C3 -176°; O1-C2-C3-C4 62°; C2-C3-C4-O5 -72°; C3-C4-O5-H19 43°; C3-C4-C6-C7 -70°; hydrogen bond O5-H···O1 1.96 Å | 1.94